## Conformers, calculated (gas phase, atoms numbered as in the SMILES, hydrogens last, ±0.1 kcal/mol)

### C=NC(=O)CC(C)=O

conformer: shape | energy above the lowest (kcal/mol)
1: C1-N2-C3-O4 -70°; N2-C3-C5-C6 -78°; C3-C5-C6-C7 177° | 0.00
2: C1-N2-C3-O4 -70°; N2-C3-C5-C6 -76°; C3-C5-C6-C7 173° | 0.01
3: C1-N2-C3-O4 -69°; N2-C3-C5-C6 -81°; C3-C5-C6-C7 -178° | 0.02
4: C1-N2-C3-O4 -57°; N2-C3-C5-C6 -174°; C3-C5-C6-C7 -74° | 0.88
5: C1-N2-C3-O4 57°; N2-C3-C5-C6 -68°; C3-C5-C6-C7 -41° | 1.26

### CS(=O)(=O)/C=C/[C@H](O)c1ccc(N)cc1

1: C1-S2-C5-C6 116°; C5-C6-C7-O8 7°; C6-C7-O8-H22 -161°; C6-C7-C9-C10 -128°; C11-C12-N13-H25 -26° | 0.00
2: C1-S2-C5-C6 -112°; C5-C6-C7-O8 2°; C6-C7-O8-H22 -171°; C6-C7-C9-C10 68°; C11-C12-N13-H25 -26° | 0.25
3: C1-S2-C5-C6 -113°; C5-C6-C7-O8 2°; C6-C7-O8-H22 -170°; C6-C7-C9-C10 -110°; C11-C12-N13-H25 -25° | 0.34
4: C1-S2-C5-C6 112°; C5-C6-C7-O8 138°; C6-C7-O8-H22 -179°; C6-C7-C9-C10 74°; C11-C12-N13-H25 157° | 1.33

### C#Cc1n[nH]c([C@H](F)CO/C=N/O)n1

1: N5-C6-C7-F8 11°; C6-C7-C9-O10 54°; C7-C9-O10-C11 179°; C9-O10-C11-N12 0°; C11-N12-O13-H21 180° | 0.00
2: N5-C6-C7-F8 -6°; C6-C7-C9-O10 -170°; C7-C9-O10-C11 -178°; C9-O10-C11-N12 0°; C11-N12-O13-H21 179° | 0.12
3: N5-C6-C7-F8 52°; C6-C7-C9-O10 57°; C7-C9-O10-C11 -180°; C9-O10-C11-N12 0°; C11-N12-O13-H21 -179° | 0.50

### CO/C(C)=C/C1CC1

1: C1-O2-C3-C4 -180°; C3-C5-C6-C7 -62° | 0.00
2: C1-O2-C3-C4 -178°; C3-C5-C6-C7 37° | 3.28
3: C1-O2-C3-C4 -41°; C3-C5-C6-C7 130° | 4.09
4: C1-O2-C3-C4 -45°; C3-C5-C6-C7 -60° | 4.14
5: C1-O2-C3-C4 -54°; C3-C5-C6-C7 34° | 6.95

### CO/C(C)=C\C1CC1

1: C1-O2-C3-C4 43°; C3-C5-C6-C7 -143° | 0.00
2: C1-O2-C3-C4 35°; C3-C5-C6-C7 76° | 1.90
3: C1-O2-C3-C4 176°; C3-C5-C6-C7 91° | 1.96

### CC(=O)[C@H](O)/C=C\CC(=O)O

1: C1-C2-C4-O5 179°; C2-C4-O5-H16 8°; C2-C4-C6-C7 76°; C6-C7-C8-C9 102°; C7-C8-C9-O10 111°; hydrogen bond O5-H···O3 1.94 Å; hydrogen bond O11-H···O5 1.80 Å | 0.00
2: C1-C2-C4-O5 -176°; C2-C4-O5-H16 -2°; C2-C4-C6-C7 -123°; C6-C7-C8-C9 94°; C7-C8-C9-O10 -31°; hydrogen bond O5-H···O3 1.95 Å | 0.08
3: C1-C2-C4-O5 178°; C2-C4-O5-H16 10°; C2-C4-C6-C7 70°; C6-C7-C8-C9 -99°; C7-C8-C9-O10 15°; hydrogen bond O5-H···O3 1.97 Å | 0.24
4: C1-C2-C4-O5 -172°; C2-C4-O5-H16 -7°; C2-C4-C6-C7 -175°; C6-C7-C8-C9 -104°; C7-C8-C9-O10 -110°; hydrogen bond O5-H···O3 1.95 Å; hydrogen bond O11-H···O5 1.80 Å | 0.52